Enthalpies of isomers (calculated, isolated molecules, 298.15 K)

C7H8BNO2 (±0.009 eV)

isomer              ΔH relative to the lowest isomer listed (eV)
OB(O)/C=C/c1ccncc1  0.000
OB(O)/C=C\c1ccncc1  0.108

C6H12N2O2S (±0.02 eV)

isomer                              ΔH relative to the lowest isomer listed (eV)
CC(=O)NCSCNC(C)=O                   0.000
CC(C)CS(=O)(=O)NCC#N                1.503
CC(C)CNS(=O)(=O)CC#N                1.523
CS[C@@H]1CCC[C@@H]([N+](=O)[O-])N1  3.442

C9H12N2 (±0.009 eV)

isomer                     ΔH relative to the lowest isomer listed (eV)
NC[C@@H]1C[C@H]1c1ccncc1   0.000
NC[C@@H]1C[C@@H]1c1ccncc1  0.027

C4H5NO3 (±0.008 eV)

isomer                   ΔH relative to the lowest isomer listed (eV)
C=C(O)/C=C/[N+](=O)[O-]  0.000
C=C(O)/C=C\[N+](=O)[O-]  0.121